## Computed bond lengths and angles (isolated molecules, atoms numbered as in the SMILES, hydrogens last)

### NCCC(=O)/C=C/O

bond: length (Å)
N1-C2: 1.461
C2-C3: 1.515
C3-C4: 1.513
C4=O5: 1.219
C4-C6: 1.473
C6=C7: 1.339
C7-O8: 1.344

angle: value (degrees)
N1-C2-C3: 109.9
C2-C3-C4: 113.1
C3-C4-O5: 121.7
C3-C4-C6: 115.9
O5-C4-C6: 122.4
C4-C6-C7: 119.8
C6-C7-O8: 126.5

### Nc1ccc(/C(O)=C\C(=O)CB(O)O)cc1

bond: length (Å)
N1-C2: 1.387
C2:C3: 1.398
C3:C4: 1.384
C4:C5: 1.396
C5-C6: 1.464
C6-O7: 1.360
C6=C8: 1.352
C8-C9: 1.464
C9=O10: 1.230
C9-C11: 1.508
C11-B12: 1.586
B12-O13: 1.363
B12-O14: 1.355
C5:C15: 1.397
C15:C16: 1.384
C16:C2: 1.399

angle: value (degrees)
N1-C2-C3: 120.6
N1-C2-C16: 120.5
C3-C2-C16: 118.8
C2-C3-C4: 120.4
C3-C4-C5: 121.0
C4-C5-C6: 121.0
C4-C5-C15: 118.6
C6-C5-C15: 120.4
C5-C6-O7: 111.6
C5-C6-C8: 127.5
O7-C6-C8: 120.9
C6-C8-C9: 128.7
C8-C9-O10: 118.4
C8-C9-C11: 122.5

### Nc1ccc(/C(O)=C/C(=O)CC(F)(F)F)cc1

bond: length (Å)
N1-C2: 1.386
C2:C3: 1.398
C3:C4: 1.383
C4:C5: 1.398
C5-C6: 1.464
C6-O7: 1.323
C6=C8: 1.374
C8-C9: 1.428
C9=O10: 1.242
C9-C11: 1.519
C11-C12: 1.507
C12-F13: 1.334
C12-F14: 1.338
C12-F15: 1.341
C5:C16: 1.399
C16:C17: 1.382
C17:C2: 1.400

angle: value (degrees)
N1-C2-C3: 120.7
N1-C2-C17: 120.5
C3-C2-C17: 118.7
C2-C3-C4: 120.5
C3-C4-C5: 121.0
C4-C5-C6: 119.7
C4-C5-C16: 118.3
C6-C5-C16: 122.0
C5-C6-O7: 114.6
C5-C6-C8: 124.6
O7-C6-C8: 120.9
C6-C8-C9: 120.3
C8-C9-O10: 123.3
C8-C9-C11: 118.9